# Electron affinities of radicals (computed, gas phase, 298.15 K, ±2 kJ/mol)

radical: anion | electron affinity (kJ/mol)
- CP(C)CCC1CCC([Si](C)(C)C)C[N]C1: CP(C)CCC1CCC([Si](C)(C)C)C[N-]C1 | 104.4
- COCC=CC(=O)[CH]N: COCC=CC(=O)[CH-]N | 127.4
- COCC=CC(=O)C[NH]: COCC=CC(=O)C[NH-] | 150.9
- CN(C)[C]1C(=O)NC(=O)C1P(C)C: CN(C)[C-]1C(=O)NC(=O)C1P(C)C | 156.5
- [NH]C(C=O)C(=O)OCc1ccccc1: [NH-]C(C=O)C(=O)OCc1ccccc1 | 191.8
- N[C](C=O)C(=O)OCc1ccccc1: N[C-](C=O)C(=O)OCc1ccccc1 | 193.4
- [CH2]C(=O)Nc1csc(CO)n1: [CH2-]C(=O)Nc1csc(CO)n1 | 199.6
- O=C[CH]C=Cc1cccc(F)c1: O=C[CH-]C=Cc1cccc(F)c1 | 216.0
- CN(C)C1[C](P(C)C)C(=O)NC1=O: CN(C)C1C(=O)NC(=O)[C-]1P(C)C | 231.1
- CC(=O)Nc1csc(C[O])n1: CC(=O)Nc1csc(C[O-])n1 | 251.8
- [C]#CC(C)=C=O: [C-]#CC(C)=C=O | 262.7
- C=CCCOC(=O)[CH]C(N)=O: C=CCCOC(=O)[CH-]C(N)=O | 264.8
- CC(=O)[N]c1csc(CO)n1: CC(=O)[N-]c1csc(CO)n1 | 284.3
- C=CCCOC(=O)CC([NH])=O: C=CCCOC(=O)CC([NH-])=O | 307.5
- CN(C)C1C(=O)[N]C(=O)C1P(C)C: CN(C)C1C(=O)[N-]C(=O)C1P(C)C | 337.2